**Calculated bonds broken and formed (isolated molecules, 298.15 K, bond dissociation enthalpies in kJ/mol, ±2 kJ/mol)**

C#CC(C#N)Cc1ccc(Cl)cc1 + N -> NCc1ccc(Cl)cc1 + C#CCC#N
Broken: C-C in C#CC(C#N)Cc1ccc(Cl)cc1 253.7, N-H in N 448.6
Formed: C-N in NCc1ccc(Cl)cc1 305.4, C-H in C#CCC#N 352.0
ΔH = 702.3 - 657.4 = 44.9 kJ/mol

C#CC(C)C#N + N -> C#CN + CCC#N
Broken: C-C in C#CC(C)C#N 468.5, N-H in N 448.6
Formed: C-N in C#CN 505.5, C-H in CCC#N 387.3
ΔH = 917.1 - 892.8 = 24.3 kJ/mol

C#CCC(C#N)Cc1ccncc1 + Br -> BrCc1ccncc1 + C#CCCC#N
Broken: C-C in C#CCC(C#N)Cc1ccncc1 302.9, Br-H in Br 364.7
Formed: C-Br in BrCc1ccncc1 244.5, C-H in C#CCCC#N 394.0
ΔH = 667.6 - 638.5 = 29.1 kJ/mol

C=C(C)C(C)C#N + Cl -> C=C(C)Cl + CCC#N
Broken: C-C in C=C(C)C(C)C#N 373.2, Cl-H in Cl 431.1
Formed: C-Cl in C=C(C)Cl 393.3, C-H in CCC#N 387.3
ΔH = 804.3 - 780.6 = 23.7 kJ/mol

C=CC(C#N)CBr + ClCl -> Cl + C=CC(C#N)C(Cl)Br
Broken: H-C in C=CC(C#N)CBr 417.5, Cl-Cl in ClCl 242.0
Formed: H-Cl in Cl 431.1, C-Cl in C=CC(C#N)C(Cl)Br 330.7
ΔH = 659.5 - 761.8 = -102.3 kJ/mol